# Reaction thermochemistry (computed, isolated molecules, 298.15 K, from a machine-learned potential, ±4 kJ/mol)

| reaction | type | reaction enthalpy (kJ/mol) |
| --- | --- | --- |
| COP(=O)(OC)c1cccc(CCN)c1 + O ⇌ CO + COP(=O)(O)c1cccc(CCN)c1 | hydrolysis of the phosphate | 14.7 |
| COP(=O)(OC)c1cccc(CCN)c1 + O[N+](=O)[O-] ⇌ COP(=O)(OC)c1cccc(CCN)c1[N+](=O)[O-] + O | nitration of the aromatic ring with nitric acid | -102.2 |
| COP(=O)(OC)c1cccc(CCN)c1 + ClCl ⇌ COP(=O)(OC)c1cccc(C(Cl)CN)c1 + Cl | chlorination of a saturated carbon | -125.6 |
| COP(=O)(OC)c1cccc(CCN)c1 + ClCl ⇌ COP(=O)(OC)c1ccc(Cl)c(CCN)c1 + Cl | chlorination of the aromatic ring | -124.4 |
| COP(=O)(OC)c1cccc(CCN)c1 + ClCl ⇌ COP(=O)(OC)c1cccc(CCN)c1Cl + Cl | chlorination of the aromatic ring | -110.2 |
| COP(=O)(OC)c1cccc(CCN)c1 + O[N+](=O)[O-] ⇌ COP(=O)(OC)c1ccc([N+](=O)[O-])c(CCN)c1 + O | nitration of the aromatic ring with nitric acid | -113.9 |
| COP(=O)(OC)c1cccc(CCN)c1 + ClCl ⇌ COP(=O)(OC)c1cccc(CC(N)Cl)c1 + Cl | chlorination of a saturated carbon | -151.4 |
| COP(=O)(OC)c1cccc(CCN)c1 + C ⇌ CCc1cccc(P(=O)(OC)OC)c1 + CN | exchange of groups with methane | 22.9 |
| COP(=O)(OC)c1cccc(CN(C)C)c1 + ClCl ⇌ COP(=O)(OC)c1cc(Cl)cc(CN(C)C)c1 + Cl | chlorination of the aromatic ring | -121.1 |
| COP(=O)(OC)c1cccc(CN(C)C)c1 + ClCl ⇌ COP(=O)(OC)c1cccc(CN(C)CCl)c1 + Cl | chlorination of a saturated carbon | -144.6 |
| COP(=O)(OC)c1cccc(CN(C)C)c1 + O ⇌ CO + COP(=O)(O)c1cccc(CN(C)C)c1 | hydrolysis of the phosphate | 13.9 |
| COP(=O)(OC)c1cccc(CN(C)C)c1 + O[N+](=O)[O-] ⇌ COP(=O)(OC)c1cc(CN(C)C)cc([N+](=O)[O-])c1 + O | nitration of the aromatic ring with nitric acid | -124.2 |
| COP(=O)(OC)c1cccc(CN(C)C)c1 + C ⇌ CN(C)C + COP(=O)(OC)c1cccc(C)c1 | exchange of groups with methane | 17.7 |
| COP(=O)(OC)c1cccc(CN(C)C)c1 + O[N+](=O)[O-] ⇌ COP(=O)(OC)c1cc(CN(C)C)ccc1[N+](=O)[O-] + O | nitration of the aromatic ring with nitric acid | -103.1 |
| COP(=O)(OC)c1cccc(CN(C)C)c1 + ClCl ⇌ COP(=O)(OC)c1ccc(Cl)c(CN(C)C)c1 + Cl | chlorination of the aromatic ring | -120.1 |
| COP(=O)(OC)c1cccc(CN(C)C)c1 + ClCl ⇌ COP(=O)(OC)c1cccc(C(Cl)N(C)C)c1 + Cl | chlorination of a saturated carbon | -141.3 |
| COc1cccc(CCC(C)=O)c1 + ClCl ⇌ COc1cccc(CCC(C)=O)c1Cl + Cl | chlorination of the aromatic ring | -117.3 |
| COc1cccc(CCC(C)=O)c1 + CN ⇌ CN=C(C)CCc1cccc(OC)c1 + O | imine formation with methylamine | 3.0 |
| COc1cccc(CCC(C)=O)c1 + O[N+](=O)[O-] ⇌ COc1cc(CCC(C)=O)cc([N+](=O)[O-])c1 + O | nitration of the aromatic ring with nitric acid | -130.5 |
| COc1cccc(CCC(C)=O)c1 + O[N+](=O)[O-] ⇌ COc1cc(CCC(C)=O)ccc1[N+](=O)[O-] + O | nitration of the aromatic ring with nitric acid | -107.6 |
| COc1cccc(CCC(C)=O)c1 + NO ⇌ COc1cccc(CCC(C)=NO)c1 + O | oxime formation | -43.8 |
| COc1cccc(CCC(C)=O)c1 + O ⇌ COc1cccc(CCC(C)(O)O)c1 | hydration of the carbonyl group | -21.8 |
| COc1cccc(CCC(C)=O)c1 + [H][H] ⇌ COc1cccc(CCC(C)O)c1 | hydrogenation of the C=O bond | -55.7 |
| COc1cccc(CCC(C)=O)c1 + C ⇌ CC + COc1cccc(CCC=O)c1 | exchange of groups with methane | 43.3 |
| COc1cccc(Cc2ccc(C#N)cc2)c1 + O[N+](=O)[O-] ⇌ COc1cccc(Cc2ccc(C#N)cc2[N+](=O)[O-])c1 + O | nitration of the aromatic ring with nitric acid | -109.3 |
| COc1cccc(Cc2ccc(C#N)cc2)c1 + O ⇌ COc1cccc(Cc2ccc(C(N)=O)cc2)c1 | addition of water to the C≡N bond | -72.8 |
| COc1cccc(Cc2ccc(C#N)cc2)c1 + C ⇌ COc1cccc(C)c1 + Cc1ccc(C#N)cc1 | exchange of groups with methane | 11.5 |
| COc1cccc(Cc2ccc(C#N)cc2)c1 + O[N+](=O)[O-] ⇌ COc1cc(Cc2ccc(C#N)cc2)cc([N+](=O)[O-])c1 + O | nitration of the aromatic ring with nitric acid | -127.2 |
| COc1cccc(Cc2ccc(C#N)cc2)c1 + ClCl ⇌ COc1cccc(Cc2ccc(C#N)c(Cl)c2)c1 + Cl | chlorination of the aromatic ring | -115.2 |
| COc1cccc(Cc2ccc(C#N)cc2)c1 + ClCl ⇌ COc1cc(Cc2ccc(C#N)cc2)ccc1Cl + Cl | chlorination of the aromatic ring | -114.9 |
| COc1cccc(Cc2ccc(C#N)cc2)c1 + C ⇌ C#N + COc1cccc(Cc2ccc(C)cc2)c1 | exchange of groups with methane | 39.5 |
| COc1cccc(Cc2ccc(C#N)cc2)c1 + ClCl ⇌ N#Cc1ccc(Cc2cccc(OCCl)c2)cc1 + Cl | chlorination of a saturated carbon | -125.9 |